**Electron affinities of radicals (computed, isolated molecules, 298.15 K, ±0.5 kcal/mol)**

| radical | anion | electron affinity (kcal/mol) |
| --- | --- | --- |
| [NH]c1cc([N+](=O)[O-])cc(S)n1 | [NH-]c1cc([N+](=O)[O-])cc(S)n1 | 67.1 |
| Nc1cc([N+](=O)[O-])cc([S])n1 | Nc1cc([N+](=O)[O-])cc([S-])n1 | 70.5 |
| O=C(O)c1cc([N+](=O)[O-])cc([S])n1 | O=C(O)c1cc([N+](=O)[O-])cc([S-])n1 | 87.4 |
| [O]C(=O)c1cc(-c2ccccc2)cc(Br)n1 | O=C([O-])c1cc(-c2ccccc2)cc(Br)n1 | 88.4 |
| [O]C(=O)c1cc(Cl)cc(Cl)n1 | O=C([O-])c1cc(Cl)cc(Cl)n1 | 92.1 |
| [O]C(=O)c1cc([N+](=O)[O-])cc(S)n1 | O=C([O-])c1cc([N+](=O)[O-])cc(S)n1 | 95.4 |